Effects of one substituent, computed (isolated molecules, 298.15 K, machine-learned potential, ±0.6 kcal/mol)

**Bond dissociation enthalpy**

substituent	molecule	product	bond dissociation enthalpy (kcal/mol)
methylsulfonyl	CS(=O)(=O)C1CCN(c2ccccc2)C1	CS(=O)(=O)C1C[CH]N(c2ccccc2)C1 + [H]	88.8
acetamido	CC(=O)NC1CCN(c2ccccc2)C1	CC(=O)NC1C[CH]N(c2ccccc2)C1 + [H]	88.9
benzyl	c1ccc(CC2CCN(c3ccccc3)C2)cc1	[CH]1CC(Cc2ccccc2)CN1c1ccccc1 + [H]	89.2
aminomethyl	NCC1CCN(c2ccccc2)C1	NCC1C[CH]N(c2ccccc2)C1 + [H]	89.2
carboxy	O=C(O)C1CCN(c2ccccc2)C1	O=C(O)C1C[CH]N(c2ccccc2)C1 + [H]	89.3
acetyl	CC(=O)C1CCN(c2ccccc2)C1	CC(=O)C1C[CH]N(c2ccccc2)C1 + [H]	89.3
dimethylamino	CN(C)C1CCN(c2ccccc2)C1	CN(C)C1C[CH]N(c2ccccc2)C1 + [H]	89.3
isopropyl	CC(C)C1CCN(c2ccccc2)C1	CC(C)C1C[CH]N(c2ccccc2)C1 + [H]	89.4
cyclopropyl	c1ccc(N2CCC(C3CC3)C2)cc1	[CH]1CC(C2CC2)CN1c1ccccc1 + [H]	89.4
ethyl	CCC1CCN(c2ccccc2)C1	CCC1C[CH]N(c2ccccc2)C1 + [H]	89.5
H	c1ccc(N2CCCC2)cc1	[CH]1CCCN1c1ccccc1 + [H]	89.5
methylthio	CSC1CCN(c2ccccc2)C1	CSC1C[CH]N(c2ccccc2)C1 + [H]	89.5
vinyl	C=CC1CCN(c2ccccc2)C1	C=CC1C[CH]N(c2ccccc2)C1 + [H]	89.5
methyl	CC1CCN(c2ccccc2)C1	CC1C[CH]N(c2ccccc2)C1 + [H]	89.6
tert-butyl	CC(C)(C)C1CCN(c2ccccc2)C1	CC(C)(C)C1C[CH]N(c2ccccc2)C1 + [H]	89.6
ethynyl	C#CC1CCN(c2ccccc2)C1	C#CC1C[CH]N(c2ccccc2)C1 + [H]	89.6
cyano	N#CC1CCN(c2ccccc2)C1	N#CC1C[CH]N(c2ccccc2)C1 + [H]	89.7
trifluoromethyl	FC(F)(F)C1CCN(c2ccccc2)C1	FC(F)(F)C1C[CH]N(c2ccccc2)C1 + [H]	89.7
methoxycarbonyl	COC(=O)C1CCN(c2ccccc2)C1	COC(=O)C1C[CH]N(c2ccccc2)C1 + [H]	89.7
amino	NC1CCN(c2ccccc2)C1	NC1C[CH]N(c2ccccc2)C1 + [H]	89.7
carbamoyl	NC(=O)C1CCN(c2ccccc2)C1	NC(=O)C1C[CH]N(c2ccccc2)C1 + [H]	89.8
phenyl	c1ccc(C2CCN(c3ccccc3)C2)cc1	[CH]1CC(c2ccccc2)CN1c1ccccc1 + [H]	89.8
hydroxymethyl	OCC1CCN(c2ccccc2)C1	OCC1C[CH]N(c2ccccc2)C1 + [H]	90.0
methoxy	COC1CCN(c2ccccc2)C1	COC1C[CH]N(c2ccccc2)C1 + [H]	90.1
formyl	O=CC1CCN(c2ccccc2)C1	O=CC1C[CH]N(c2ccccc2)C1 + [H]	90.2
acetoxy	CC(=O)OC1CCN(c2ccccc2)C1	CC(=O)OC1C[CH]N(c2ccccc2)C1 + [H]	90.2
nitro	O=[N+]([O-])C1CCN(c2ccccc2)C1	O=[N+]([O-])C1C[CH]N(c2ccccc2)C1 + [H]	90.3
chloro	ClC1CCN(c2ccccc2)C1	ClC1C[CH]N(c2ccccc2)C1 + [H]	90.3
bromo	BrC1CCN(c2ccccc2)C1	BrC1C[CH]N(c2ccccc2)C1 + [H]	90.4
fluoro	FC1CCN(c2ccccc2)C1	FC1C[CH]N(c2ccccc2)C1 + [H]	90.5
hydroxy	OC1CCN(c2ccccc2)C1	OC1C[CH]N(c2ccccc2)C1 + [H]	90.7
mercapto	SC1CCN(c2ccccc2)C1	SC1C[CH]N(c2ccccc2)C1 + [H]	90.8

substituent	molecule	product	bond dissociation enthalpy (kcal/mol)
dihydroxyboryl	OB(O)C(O)(O)Cc1ccc(F)cc1	OB(O)[C](O)Cc1ccc(F)cc1 + [OH]	87.2
propynyl	CC#CC(O)(O)Cc1ccc(F)cc1	CC#C[C](O)Cc1ccc(F)cc1 + [OH]	87.8
chloromethyl	OC(O)(CCl)Cc1ccc(F)cc1	[OH] + O[C](CCl)Cc1ccc(F)cc1	97.9
tert-butyl	CC(C)(C)C(O)(O)Cc1ccc(F)cc1	CC(C)(C)[C](O)Cc1ccc(F)cc1 + [OH]	99.7
H	OC(O)Cc1ccc(F)cc1	[OH] + O[CH]Cc1ccc(F)cc1	100.4
propargyl	C#CCC(O)(O)Cc1ccc(F)cc1	C#CC[C](O)Cc1ccc(F)cc1 + [OH]	100.7

**Deprotonation enthalpy**

substituent	molecule	product	deprotonation enthalpy (kcal/mol)
bromo	[N-]=[N+]=NC(=O)CC(=O)NCBr	[N-]=[N+]=NC(=O)[CH-]C(=O)NCBr	323.3
formyl	[N-]=[N+]=NC(=O)CC(=O)NCC=O	[N-]=[N+]=NC(=O)[CH-]C(=O)NCC=O	326.6
aminomethyl	[N-]=[N+]=NC(=O)CC(=O)NCCN	[N-]=[N+]=NC(=O)[CH-]C(=O)NCCN	329.4
phenyl	[N-]=[N+]=NC(=O)CC(=O)NCc1ccccc1	[N-]=[N+]=NC(=O)[CH-]C(=O)NCc1ccccc1	330.3
vinyl	C=CCNC(=O)CC(=O)N=[N+]=[N-]	C=CCNC(=O)[CH-]C(=O)N=[N+]=[N-]	331.4
isopropyl	CC(C)CNC(=O)CC(=O)N=[N+]=[N-]	CC(C)CNC(=O)[CH-]C(=O)N=[N+]=[N-]	332.1
H	CNC(=O)CC(=O)N=[N+]=[N-]	CNC(=O)[CH-]C(=O)N=[N+]=[N-]	333.2